Electron affinities of radicals, calculated (gas phase, 298.15 K, ±0.7 kcal/mol):

| radical | anion | electron affinity (kcal/mol) |
| --- | --- | --- |
| CC(=O)NCNS(=O)(=O)c1cccc(C[NH])c1 | CC(=O)NCNS(=O)(=O)c1cccc(C[NH-])c1 | 43.6 |
| [CH2]C(=O)NCNS(=O)(=O)c1cccc(C2CC2)c1 | [CH2-]C(=O)NCNS(=O)(=O)c1cccc(C2CC2)c1 | 47.2 |
| [CH2]C(=O)NCNS(=O)(=O)c1cccc(CN)c1 | [CH2-]C(=O)NCNS(=O)(=O)c1cccc(CN)c1 | 52.2 |
| [CH2]C(=O)NCNS(=O)(=O)c1cccc(N(C)C)c1 | [CH2-]C(=O)NCNS(=O)(=O)c1cccc(N(C)C)c1 | 52.3 |
| [CH2]C(=O)NCNS(=O)(=O)c1cccc(C)c1 | [CH2-]C(=O)NCNS(=O)(=O)c1cccc(C)c1 | 52.4 |
| [CH2]C(=O)NCNS(=O)(=O)c1cccc(C(=O)O)c1 | [CH2-]C(=O)NCNS(=O)(=O)c1cccc(C(=O)O)c1 | 54.9 |
| [CH2]C(=O)c1cccc(S(=O)(=O)NCNC(C)=O)c1 | [CH2-]C(=O)c1cccc(S(=O)(=O)NCNC(C)=O)c1 | 58.3 |
| [CH2]C(=O)NCNS(=O)(=O)c1cccc(C=O)c1 | [CH2-]C(=O)NCNS(=O)(=O)c1cccc(C=O)c1 | 58.5 |
| [CH2]C(=O)NCNS(=O)(=O)c1cccc(C(C)=O)c1 | [CH2-]C(=O)NCNS(=O)(=O)c1cccc(C(C)=O)c1 | 60.5 |
| CC(=O)[CH]NS(=O)(=O)c1cccc([N+](=O)[O-])c1 | CC(=O)[CH-]NS(=O)(=O)c1cccc([N+](=O)[O-])c1 | 61.3 |
| [CH2]C(=O)CNS(=O)(=O)c1cccc([N+](=O)[O-])c1 | [CH2-]C(=O)CNS(=O)(=O)c1cccc([N+](=O)[O-])c1 | 67.9 |
| CC(=O)[N]CNS(=O)(=O)c1cccc(N(C)C)c1 | CC(=O)[N-]CNS(=O)(=O)c1cccc(N(C)C)c1 | 78.9 |
| CC(=O)[N]CNS(=O)(=O)c1cccc(C)c1 | CC(=O)[N-]CNS(=O)(=O)c1cccc(C)c1 | 80.4 |
| CC(=O)[N]CNS(=O)(=O)c1cccc(C2CC2)c1 | CC(=O)[N-]CNS(=O)(=O)c1cccc(C2CC2)c1 | 80.6 |
| CC(=O)NC[N]S(=O)(=O)c1cccc(N(C)C)c1 | CC(=O)NC[N-]S(=O)(=O)c1cccc(N(C)C)c1 | 81.3 |
| CC(=O)[N]CNS(=O)(=O)c1cccc(CN)c1 | CC(=O)[N-]CNS(=O)(=O)c1cccc(CN)c1 | 82.4 |
| CC(=O)NC[N]S(=O)(=O)c1cccc(CN)c1 | CC(=O)NC[N-]S(=O)(=O)c1cccc(CN)c1 | 82.6 |
| CC(=O)NC[N]S(=O)(=O)c1cccc(C)c1 | CC(=O)NC[N-]S(=O)(=O)c1cccc(C)c1 | 82.8 |
| CC(=O)NC[N]S(=O)(=O)c1cccc(C2CC2)c1 | CC(=O)NC[N-]S(=O)(=O)c1cccc(C2CC2)c1 | 82.9 |
| CC(=O)[N]CNS(=O)(=O)c1cccc(C(=O)O)c1 | CC(=O)[N-]CNS(=O)(=O)c1cccc(C(=O)O)c1 | 83.1 |
| CC(=O)[N]CNS(=O)(=O)c1cccc(C=O)c1 | CC(=O)[N-]CNS(=O)(=O)c1cccc(C=O)c1 | 85.2 |
| CC(=O)NC[N]S(=O)(=O)c1cccc(C(=O)O)c1 | CC(=O)NC[N-]S(=O)(=O)c1cccc(C(=O)O)c1 | 86.4 |
| CC(=O)[N]CNS(=O)(=O)c1cccc(C(C)=O)c1 | CC(=O)[N-]CNS(=O)(=O)c1cccc(C(C)=O)c1 | 87.0 |
| CC(=O)NC[N]S(=O)(=O)c1cccc(C(C)=O)c1 | CC(=O)NC[N-]S(=O)(=O)c1cccc(C(C)=O)c1 | 88.0 |
| CC(=O)C[N]S(=O)(=O)c1cccc([N+](=O)[O-])c1 | CC(=O)C[N-]S(=O)(=O)c1cccc([N+](=O)[O-])c1 | 90.1 |
| CC(=O)NC[N]S(=O)(=O)c1cccc(C=O)c1 | CC(=O)NC[N-]S(=O)(=O)c1cccc(C=O)c1 | 90.3 |
| CC(=O)NCNS(=O)(=O)c1cccc(C([O])=O)c1 | CC(=O)NCNS(=O)(=O)c1cccc(C(=O)[O-])c1 | 105.1 |